Calculated electron affinities of radicals (isolated molecules, 298.15 K, ±1.9 kJ/mol)

| radical | anion | electron affinity (kJ/mol) |
| --- | --- | --- |
| [NH]C1CC2NCOC12 | [NH-]C1CC2NCOC12 | 113 |
| NC1CC2[N]COC12 | NC1CC2[N-]COC12 | 119 |
| NC1CC1CC[O] | NC1CC1CC[O-] | 209 |
| NC1CC([O])OCS1 | NC1CC([O-])OCS1 | 284 |